Proton affinities, calculated (gas phase, 298.15 K, machine-learned potential, ±0.5 kcal/mol)

NC(=O)CC=NO:

ion formed,atom,proton affinity (kcal/mol)
NC(=[OH+])CC=NO,O,214.0
NC(=O)CC=[NH+]O,N,212.7

NC(CCc1ccccc1)=NO:

ion formed,atom,proton affinity (kcal/mol)
NC(CCc1ccccc1)=[NH+]O,N,226.7
NC(CCc1ccccc1)=N[OH2+],O,197.2

NC(Cc1cccs1)=NO:

ion formed,atom,proton affinity (kcal/mol)
NC(Cc1cccs1)=[NH+]O,N,222.9
NC(Cc1cccs1)=N[OH2+],O,190.5

NCC(F)=NO:

ion formed,atom,proton affinity (kcal/mol)
[NH3+]CC(F)=NO,N,209.6
NCC(F)=[NH+]O,N,204.1

NCC(O)=NO:

ion formed,atom,proton affinity (kcal/mol)
[NH3+]CC(O)=NO,N,215.5
NCC(O)=[NH+]O,N,214.8

NCCC=NO:

ion formed,atom,proton affinity (kcal/mol)
[NH3+]CCC=NO,N,224.8
NCCC=[NH+]O,N,218.1
NCCC=N[OH2+],O,185.5

Nc1ccc(C(CC2CO2)=NO)cc1:

ion formed,atom,proton affinity (kcal/mol)
Nc1ccc(C(CC2CO2)=[NH+]O)cc1,N,228.3
[NH3+]c1ccc(C(CC2CO2)=NO)cc1,N,212.6

Nc1ccc(CC=NO)cc1:

ion formed,atom,proton affinity (kcal/mol)
Nc1ccc(CC=[NH+]O)cc1,N,213.3
[NH3+]c1ccc(CC=NO)cc1,N,211.1
Nc1ccc(CC=N[OH2+])cc1,O,193.7

O=C(O)C(CF)=NO:

ion formed,atom,proton affinity (kcal/mol)
O=C(O)C(CF)=[NH+]O,N,199.7
ON=C(CF)C(O)=[OH+],O,194.5
O=C([OH2+])C(CF)=NO,O,170.9

O=C(O)CC(=NO)OC(F)(F)F:

ion formed,atom,proton affinity (kcal/mol)
ON=C(CC(O)=[OH+])OC(F)(F)F,O,193.2

O=C(O)CC(COc1ccccc1)=NO:

ion formed,atom,proton affinity (kcal/mol)
O=C(O)CC(COc1ccccc1)=[NH+]O,N,214.0
O=C(O)CC(C[OH+]c1ccccc1)=NO,O,207.2
ON=C(COc1ccccc1)CC(O)=[OH+],O,206.4

O=C(O)CC(S)=NO:

ion formed,atom,proton affinity (kcal/mol)
O=C(O)CC([SH2+])=NO,S,185.4